# Deprotonation enthalpies, computed (gas phase, 298.15 K, machine-learned potential, ±2 kJ/mol)

## C#CC(C)(C)CC1CC1

{"ion_formed": "[C-]#CC(C)(C)CC1CC1", "atom": "C", "deprotonation_enthalpy_kj_per_mol": 1582}

## NC(=O)c1cnccc1Br

{"ion_formed": "[NH-]C(=O)c1cnccc1Br", "atom": "N", "deprotonation_enthalpy_kj_per_mol": 1457}

## COC(=O)C(CCSC)CC(F)(F)F

{"ion_formed": "COC(=O)[C-](CCSC)CC(F)(F)F", "atom": "C", "deprotonation_enthalpy_kj_per_mol": 1488}

## CC(=O)OC(C)(C)CC(F)(F)F

{"ion_formed": "[CH2-]C(=O)OC(C)(C)CC(F)(F)F", "atom": "C", "deprotonation_enthalpy_kj_per_mol": 1527}

## Nc1ccc(OO)cc1

{"ion_formed": "Nc1ccc(O[O-])cc1", "atom": "O", "deprotonation_enthalpy_kj_per_mol": 1494}

## C[SiH2]CC(=O)O

{"ion_formed": "C[SiH2]CC(=O)[O-]", "atom": "O", "deprotonation_enthalpy_kj_per_mol": 1424}
{"ion_formed": "C[SiH2][CH-]C(=O)O", "atom": "C", "deprotonation_enthalpy_kj_per_mol": 1483}

## CS(=O)(=O)C1CCCC(C2CC2)O1

{"ion_formed": "[CH2-]S(=O)(=O)C1CCCC(C2CC2)O1", "atom": "C", "deprotonation_enthalpy_kj_per_mol": 1536}
{"ion_formed": "CS(=O)(=O)[C-]1CCCC(C2CC2)O1", "atom": "C", "deprotonation_enthalpy_kj_per_mol": 1555}

## C#CC1CCCC(SC)N1

{"ion_formed": "[C-]#CC1CCCC(SC)N1", "atom": "C", "deprotonation_enthalpy_kj_per_mol": 1558}

## COc1c[nH]c2cc(C(F)(F)F)ccc12

{"ion_formed": "COc1c[n-]c2cc(C(F)(F)F)ccc12", "atom": "N", "deprotonation_enthalpy_kj_per_mol": 1426}

## CC#CCC(=O)NCc1ccc(Cl)cc1

{"ion_formed": "CC#CCC(=O)[N-]Cc1ccc(Cl)cc1", "atom": "N", "deprotonation_enthalpy_kj_per_mol": 1471}
{"ion_formed": "CC#C[CH-]C(=O)NCc1ccc(Cl)cc1", "atom": "C", "deprotonation_enthalpy_kj_per_mol": 1485}